Calculated positions (nm), a molecule relaxed and distorted. Atoms in the order of the SMILES, hydrogens last

C[S@@](=O)[C@H](Br)CC1CCC1

211.4 kJ/mol higher:
23
positions
C -0.2222 -0.2717 0.0259
S -0.1198 -0.2485 -0.1198
O -0.1919 -0.1520 -0.2062
C 0.0144 -0.1503 -0.0438
Br 0.1194 -0.2678 0.0697
C -0.0314 -0.0250 0.0272
C 0.0576 0.0874 0.0264
C 0.0448 0.2173 0.0931
C 0.1526 0.2716 -0.0034
C 0.1443 0.1381 -0.0806
H -0.2602 -0.1748 0.0574
H -0.3045 -0.3352 -0.0057
H -0.1651 -0.3204 0.1046
H 0.0786 -0.1266 -0.1286
H -0.1094 0.0195 -0.0355
H -0.0758 -0.0506 0.1235
H 0.1590 0.0328 0.1094
H 0.0547 0.2397 0.1991
H -0.0552 0.2447 0.0598
H 0.2487 0.2824 0.0466
H 0.1304 0.3630 -0.0579
H 0.0712 0.1437 -0.1614
H 0.2367 0.0953 -0.1188

Relaxed:
23
positions
C -0.2222 -0.2717 0.0259
S -0.1198 -0.2485 -0.1198
O -0.1919 -0.1520 -0.2062
C 0.0144 -0.1503 -0.0438
Br 0.1194 -0.2678 0.0697
C -0.0314 -0.0250 0.0272
C 0.0810 0.0748 0.0455
C 0.0448 0.2173 0.0931
C 0.1526 0.2716 -0.0034
C 0.1443 0.1381 -0.0806
H -0.2602 -0.1748 0.0574
H -0.3045 -0.3352 -0.0057
H -0.1651 -0.3204 0.1046
H 0.0786 -0.1266 -0.1286
H -0.1094 0.0195 -0.0355
H -0.0758 -0.0506 0.1235
H 0.1590 0.0328 0.1094
H 0.0547 0.2397 0.1991
H -0.0552 0.2447 0.0598
H 0.2487 0.2824 0.0466
H 0.1304 0.3630 -0.0579
H 0.0712 0.1437 -0.1614
H 0.2367 0.0953 -0.1188